Computed reaction enthalpies from bond strengths (isolated molecules, 298.15 K, bond dissociation enthalpies in kJ/mol, from a machine-learned potential, ±2 kJ/mol)

COC(=O)CC=CC(=O)COC(C)=O + [H][H] → COC(=O)CC=CC(C)=O + CC(=O)O: ΔH -85.3 kJ/mol
  broken: C-O in COC(=O)CC=CC(=O)COC(C)=O 341.2, H-H in [H][H] 435.4
  formed: C-H in COC(=O)CC=CC(C)=O 404.6, O-H in CC(=O)O 457.3

COC(=O)CC=CC(=O)CS + CCl → CC=CCC(=O)OC + O=C(Cl)CS: ΔH -18.2 kJ/mol
  broken: C-C in COC(=O)CC=CC(=O)CS 405.0, C-Cl in CCl 349.7
  formed: C-C in CC=CCC(=O)OC 426.0, C-Cl in O=C(Cl)CS 346.9

COC(=O)CC=CC(=O)C[N+](=O)[O-] + O → COC(=O)CC=CC(=O)CO + O=[NH+][O-]: ΔH 38.6 kJ/mol
  broken: C-N in COC(=O)CC=CC(=O)C[N+](=O)[O-] 214.3, O-H in O 496.4
  formed: C-O in COC(=O)CC=CC(=O)CO 377.6, N-H in O=[NH+][O-] 294.5

COCC(=O)C=CCC(=O)OC + C → CC=CC(=O)COC + COC(C)=O: ΔH 2.9 kJ/mol
  broken: C-C in COCC(=O)C=CCC(=O)OC 406.1, C-H in C 438.0
  formed: C-C in CC=CC(=O)COC 429.1, C-H in COC(C)=O 412.1

COCC(=O)C=CCC=O + CCl → CCC=CC(=O)COC + O=CCl: ΔH -28.1 kJ/mol
  broken: C-C in COCC(=O)C=CCC=O 269.6, C-Cl in CCl 349.7
  formed: C-C in CCC=CC(=O)COC 300.3, C-Cl in O=CCl 347.1